**Computed reaction energies (gas phase, 298.15 K, ±2 kJ/mol)**

reaction                                                         heat of reaction (kJ/mol)  ΔG (kJ/mol)
CP(C)C=[N+]=[N-] + O = CP(C)CO + N#N                             -206.5                     -203.7
CS(=O)C=[N+]=[N-] + O = CS(=O)CO + N#N                           -251.5                     -245.7
C[Si](C)(C)C=[N+]=[N-] + O = C[Si](C)(C)CO + N#N                 -186.6                     -185.1
Cc1ccc(C=[N+]=[N-])cc1 + ClCl = Cc1ccc(C=[N+]=[N-])c(Cl)c1 + Cl  -124.4                     -121.9
N#CC=[N+]=[N-] + O = [N-]=[N+]=CC(N)=O                           -96.7                      -49.7
N#CCC=[N+]=[N-] + C = CC#N + CC=[N+]=[N-]                        -5.0                       -11.5
N#Cc1ccc(C=[N+]=[N-])cc1 + C = C=[N+]=[N-] + Cc1ccc(C#N)cc1      30.0                       21.1
[N-]=[N+]=CB(O)O + O = OCB(O)O + N#N                             -199.2                     -196.6